Distorted molecules, computed positions (bohr), displacements from the relaxed shape (bohr), forces (hartree/bohr, ±0.00018) and work on the way back, half of force times distance (hartree). Atoms in the order of the SMILES, hydrogens last

NC(=S)CCc1ccccc1:

{"atoms": ["N", "C", "S", "C", "C", "C", "C", "C", "C", "C", "C", "H", "H", "H", "H", "H", "H", "H", "H", "H", "H", "H"],
 "positions": [[-0.79, -4.402, 1.058], [-1.015, -2.865, 2.879], [-3.644, -3.217, 4.541], [1.137, -1.214, 3.634], [0.725, 1.372, 3.038], [0.474, 1.763, 0.388], [2.372, 1.638, -1.363], [2.086, 1.691, -3.837], [-0.198, 1.759, -4.986], [-2.506, 2.044, -3.397], [-2.275, 1.68, -1.032], [-2.19, -5.326, 0.208], [0.851, -4.115, -0.286], [2.905, -1.862, 2.89], [1.517, -1.672, 5.652], [2.232, 2.523, 3.765], [-0.907, 2.127, 4.135], [4.267, 1.512, -0.756], [3.751, 1.862, -5.253], [-0.77, 1.979, -6.998], [-4.203, 2.111, -4.357], [-3.572, 1.864, 0.28]],
 "displacements": [[-0.104, 0.003, 0.181], [0.033, 0.216, -0.128], [0.063, -0.032, -0.083], [0.004, 0.202, -0.135], [0.079, 0.026, 0.039], [0.159, 0.146, 0.196], [-0.038, 0.059, 0.049], [-0.026, 0.001, 0.183], [0.101, -0.085, 0.076], [-0.11, 0.15, 0.084], [-0.187, -0.1, -0.158], [-0.039, 0.047, 0.053], [0.032, -0.054, -0.057], [0.028, 0.217, 0.005], [0.163, -0.143, -0.157], [-0.008, 0.038, 0.125], [0.133, 0.125, 0.153], [-0.023, 0.039, -0.148], [-0.002, 0.193, -0.017], [-0.235, 0.042, 0.092], [0.071, 0.087, -0.079], [0.153, 0.068, -0.073]],
 "forces": [[0.1025, -0.0236, -0.1301], [-0.0323, 0.0095, 0.0634], [-0.0089, 0.0174, 0.0133], [0.0185, -0.0692, 0.0417], [-0.0222, 0.0679, 0.0431], [-0.081, -0.0118, -0.111], [0.0166, 0.0027, 0.0878], [0.0201, 0.0075, -0.1354], [-0.0762, 0.0263, 0.0009], [0.0669, -0.0225, -0.1016], [0.1337, 0.0107, 0.1082], [-0.0141, -0.0042, 0.0083], [-0.0514, -0.0091, 0.0443], [0.0089, -0.0066, -0.0208], [-0.0129, 0.014, -0.0065], [0.0146, 0.0042, 0.0019], [0.0034, -0.0078, -0.0116], [0.0217, 0.0015, 0.0144], [-0.0233, -0.0094, 0.0341], [0.0264, -0.0054, 0.013], [-0.036, 0.0055, -0.0145], [-0.0749, 0.0023, 0.0572]],
 "work": [[0.0171], [0.0036], [0.0011], [0.0098], [-0.0008], [0.0182], [-0.0019], [0.0126], [0.0049], [0.0096], [0.0216], [-0.0004], [0.0018], [0.0006], [0.0015], [-0.0001], [0.0011], [0.0013], [0.0012], [0.0026], [0.0005], [0.0077]]}

Sum of the work: 0.1137 hartree. Energy above the relaxed shape: 0.1198 hartree

CS/N=C/C=C\Cc1ccccc1:

{"atoms": ["C", "S", "N", "C", "C", "C", "C", "C", "C", "C", "C", "C", "C", "H", "H", "H", "H", "H", "H", "H", "H", "H", "H", "H", "H", "H"],
 "positions": [[1.819, -10.697, -1.294], [1.366, -7.668, -2.726], [2.118, -5.869, -0.2], [2.049, -3.456, -0.498], [2.656, -1.829, 1.621], [2.641, 0.709, 1.586], [1.993, 2.384, -0.605], [-0.422, 3.836, -0.133], [-0.434, 6.465, -0.042], [-2.669, 7.784, 0.389], [-4.922, 6.48, 0.73], [-4.926, 3.849, 0.647], [-2.692, 2.541, 0.227], [0.556, -10.925, 0.308], [1.363, -12.093, -2.734], [3.771, -10.927, -0.707], [1.531, -2.603, -2.301], [3.137, -2.812, 3.35], [3.091, 1.687, 3.328], [3.529, 3.727, -0.905], [1.773, 1.073, -2.687], [1.314, 7.49, -0.317], [-2.648, 9.826, 0.457], [-6.661, 7.499, 1.063], [-6.672, 2.821, 0.914], [-2.699, 0.495, 0.186]],
 "displacements": [[0.0, 0.0, 0.0], [0.0, 0.0, 0.0], [0.0, 0.0, 0.0], [0.0, 0.0, 0.0], [0.0, 0.0, 0.0], [0.0, 0.0, 0.0], [0.0, 0.0, 0.0], [0.0, 0.0, 0.0], [0.0, 0.0, 0.0], [0.0, 0.0, 0.0], [0.0, 0.0, 0.0], [0.0, 0.0, 0.0], [0.0, 0.0, 0.0], [0.0, 0.0, 0.0], [0.0, 0.0, 0.0], [0.0, 0.0, 0.0], [0.0, 0.0, 0.0], [0.0, 0.0, 0.0], [0.0, 0.0, 0.0], [0.0, 0.0, 0.0], [-0.037, -0.217, -0.346], [0.0, 0.0, 0.0], [0.0, 0.0, 0.0], [0.0, 0.0, 0.0], [0.0, 0.0, 0.0], [0.0, 0.0, 0.0]],
 "forces": [[-0.0004, -0.0003, 0.0], [0.0001, 0.0004, 0.0002], [0.0002, 0.0001, 0.0003], [-0.0003, -0.0014, -0.0002], [0.0001, -0.0004, 0.0002], [-0.0008, -0.003, -0.0045], [-0.0076, -0.0332, -0.0533], [0.0004, -0.003, -0.003], [0.0007, -0.0001, -0.0004], [-0.0007, -0.0001, 0.0003], [0.0002, 0.0003, 0.0001], [-0.0001, 0.0, 0.0002], [-0.0003, -0.0001, 0.0005], [0.0001, 0.0001, -0.0001], [0.0, 0.0, 0.0], [0.0002, 0.0, 0.0001], [0.0, -0.0005, 0.0004], [-0.0001, 0.0002, -0.0002], [0.0, 0.001, -0.0001], [-0.0002, -0.0019, -0.0033], [0.0075, 0.0418, 0.0633], [0.0002, 0.0001, -0.0001], [0.0001, -0.0002, -0.0001], [0.0003, -0.0001, -0.0001], [0.0001, 0.0, 0.0], [0.0001, 0.0001, -0.0002]],
 "work": [[0.0], [0.0], [0.0], [0.0], [0.0], [0.0], [0.0], [0.0], [0.0], [0.0], [0.0], [0.0], [0.0], [0.0], [0.0], [0.0], [0.0], [0.0], [0.0], [0.0], [0.0156], [0.0], [0.0], [0.0], [0.0], [0.0]]}

Sum of the work: 0.0156 hartree. Energy above the relaxed shape: 0.0192 hartree